Electron affinities of radicals, calculated (gas phase, 298.15 K, ±2 kJ/mol)

radical: anion | electron affinity (kJ/mol)
CS(=O)(=O)[CH]OC(=O)C(O)C(=O)O: CS(=O)(=O)[CH-]OC(=O)C(O)C(=O)O | 257
CS(=O)(=O)[CH]OC(=O)C(O)C(F)(F)F: CS(=O)(=O)[CH-]OC(=O)C(O)C(F)(F)F | 263
CS(=O)(=O)COC(=O)[C](O)C(F)(F)F: CS(=O)(=O)COC(=O)[C-](O)C(F)(F)F | 264
CS(=O)(=O)COC(=O)[C](O)C(=O)O: CS(=O)(=O)COC(=O)[C-](O)C(=O)O | 281
[CH2]S(=O)(=O)COC(=O)C(O)C(F)(F)F: [CH2-]S(=O)(=O)COC(=O)C(O)C(F)(F)F | 292
[CH2]S(=O)(=O)COC(=O)C(O)C(=O)O: [CH2-]S(=O)(=O)COC(=O)C(O)C(=O)O | 294
CS(=O)(=O)COC(=O)C([O])C(F)(F)F: CS(=O)(=O)COC(=O)C([O-])C(F)(F)F | 371
CS(=O)(=O)COC(=O)C(O)C([O])=O: CS(=O)(=O)COC(=O)C(O)C(=O)[O-] | 459